Calculated enthalpies of isomers of C9H18O4 (gas phase, 298.15 K, from a machine-learned potential, ±0.02 eV):

isomer: enthalpy above the lowest of these (eV)
- CC(C)(C)COC(=O)OCCCO: 0.000
- C[C@@H](CCCO)OC(=O)CCCO: 0.303
- COCCOC(=O)OCC(C)(C)C: 0.597
- CC(=O)OCOCOCC(C)(C)C: 0.602
- COCC[C@@H](C)OC(=O)CCCO: 0.679